Relaxed molecules: computed positions (Å); atoms in the order of the SMILES, hydrogens last

**C/N=C\C[SiH3]**

Double bond: N2=C3

N2=C3 Z: C1 and C4 on the same side

C1: at (-1.534, -1.357, 0.074)
N2: at (-1.755, -0.011, -0.438)
C3: at (-0.898, 0.882, -0.144)
C4: at (0.361, 0.728, 0.655)
Si5: at (1.836, 0.425, -0.473)
H6: at (-2.354, -1.994, -0.245)
H7: at (-1.496, -1.371, 1.166)
H8: at (-0.601, -1.783, -0.303)
H9: at (-1.084, 1.876, -0.549)
H10: at (0.558, 1.647, 1.210)
H11: at (0.289, -0.091, 1.371)
H12: at (1.649, -0.826, -1.231)
H13: at (1.962, 1.547, -1.423)
H14: at (3.070, 0.330, 0.330)

**CC(=O)[C@@H]1C[C@H]1B(O)O**

Double bond: C2=O3

C1: at (1.163, 0.694, 2.529)
C2: at (1.193, 0.763, 1.025)
O3: at (1.844, 1.597, 0.430)
C4: at (0.382, -0.255, 0.305)
C5: at (0.941, -0.784, -0.981)
C6: at (-0.214, 0.175, -1.037)
B7: at (-1.626, -0.359, -1.396)
O8: at (-1.959, -1.624, -1.013)
O9: at (-2.563, 0.369, -2.076)
H10: at (1.502, -0.289, 2.858)
H11: at (0.138, 0.816, 2.880)
H12: at (1.797, 1.469, 2.950)
H13: at (-0.208, -0.930, 0.905)
H14: at (0.744, -1.820, -1.208)
H15: at (1.907, -0.394, -1.265)
H16: at (0.068, 1.185, -1.304)
H17: at (-2.848, -1.859, -1.289)
H18: at (-2.260, 1.245, -2.314)

**C=CC[C@@H]1C(=O)NC(=O)[C@H]1[Si](C)(C)C**

Double bonds: C1=C2, C5=O6, C8=O9

C1: at (1.786, 1.441, -2.751)
C2: at (0.872, 1.939, -1.920)
C3: at (1.107, 2.213, -0.470)
C4: at (0.221, 1.332, 0.422)
C5: at (0.412, 1.733, 1.877)
O6: at (0.148, 2.797, 2.380)
N7: at (0.977, 0.656, 2.529)
C8: at (1.180, -0.459, 1.727)
O9: at (1.713, -1.474, 2.104)
C10: at (0.584, -0.160, 0.377)
Si11: at (-0.896, -1.312, 0.059)
C12: at (-1.711, -0.761, -1.526)
C13: at (-2.068, -1.127, 1.500)
C14: at (-0.283, -3.061, -0.089)
H15: at (2.790, 1.218, -2.410)
H16: at (1.562, 1.256, -3.791)
H17: at (-0.125, 2.152, -2.294)
H18: at (0.883, 3.256, -0.240)
H19: at (2.157, 2.036, -0.223)
H20: at (-0.824, 1.528, 0.168)
H21: at (1.251, 0.685, 3.498)
H22: at (1.329, -0.381, -0.392)
H23: at (-2.533, -1.433, -1.778)
H24: at (-1.002, -0.772, -2.355)
H25: at (-2.123, 0.247, -1.451)
H26: at (-2.967, -1.724, 1.345)
H27: at (-1.603, -1.462, 2.428)
H28: at (-2.381, -0.090, 1.636)
H29: at (0.280, -3.344, 0.800)
H30: at (0.376, -3.174, -0.951)
H31: at (-1.116, -3.754, -0.210)

**N#CC[C@@H](c1ccccc1)c1ccncc1**

Triple bond: N1#C2
Aromatic bonds: C5:C6, C5:C10, C6:C7, C7:C8, C8:C9, C9:C10, C11:C12, C11:C16, C12:C13, C13:N14, N14:C15, C15:C16

C4 [C@@H]: H19, C5, C11 clockwise seen from C3

N1: at (-2.989, 3.058, -0.276)
C2: at (-2.279, 2.256, -0.712)
C3: at (-1.396, 1.215, -1.234)
C4: at (-0.976, 0.229, -0.127)
C5: at (-0.272, -0.991, -0.681)
C6: at (0.360, -1.008, -1.921)
C7: at (1.030, -2.148, -2.361)
C8: at (1.075, -3.283, -1.565)
C9: at (0.445, -3.277, -0.323)
C10: at (-0.221, -2.139, 0.111)
C11: at (-0.139, 0.942, 0.916)
C12: at (-0.733, 1.512, 2.037)
C13: at (0.061, 2.197, 2.950)
N14: at (1.380, 2.348, 2.820)
C15: at (1.942, 1.800, 1.739)
C16: at (1.237, 1.095, 0.772)
H17: at (-0.520, 1.697, -1.670)
H18: at (-1.921, 0.685, -2.028)
H19: at (-1.891, -0.111, 0.363)
H20: at (0.340, -0.137, -2.563)
H21: at (1.515, -2.143, -3.327)
H22: at (1.594, -4.168, -1.907)
H23: at (0.470, -4.157, 0.303)
H24: at (-0.704, -2.136, 1.080)
H25: at (-1.800, 1.435, 2.200)
H26: at (-0.385, 2.646, 3.827)
H27: at (3.013, 1.925, 1.646)
H28: at (1.761, 0.658, -0.067)